Bond dissociation enthalpies (calculated, gas phase, 298.15 K, machine-learned potential, ±2 kJ/mol):

CCOC(=O)C1(N)CN1:

bond,radicals formed,bond dissociation enthalpy (kJ/mol)
C-H,CCOC(=O)C1(N)[CH]N1 + hydrogen atom ([H]),446
C-H,[CH2]COC(=O)C1(N)CN1 + hydrogen atom ([H]),431
C-O,CC[O] + NC1([C]=O)CN1,423
N-H,CCOC(=O)C1([NH])CN1 + hydrogen atom ([H]),413
C-H,C[CH]OC(=O)C1(N)CN1 + hydrogen atom ([H]),411
N-H,CCOC(=O)C1(N)C[N]1 + hydrogen atom ([H]),403
C-C,CCO[C]=O + N[C]1CN1,395
C-N,CCOC(=O)[C]1CN1 + amino radical ([NH2]),391
C-C,methyl radical ([CH3]) + [CH2]OC(=O)C1(N)CN1,380
C-O,ethyl radical ([CH2]C) + NC1(C([O])=O)CN1,376

CCOC(=O)C1CCCC1:

bond,radicals formed,bond dissociation enthalpy (kJ/mol)
C-H,[CH2]COC(=O)C1CCCC1 + hydrogen atom ([H]),430
C-O,CC[O] + O=[C]C1CCCC1,418
C-H,C[CH]OC(=O)C1CCCC1 + hydrogen atom ([H]),409
C-H,CCOC(=O)C1[CH]CCC1 + hydrogen atom ([H]),404
C-H,CCOC(=O)C1C[CH]CC1 + hydrogen atom ([H]),404
C-C,methyl radical ([CH3]) + [CH2]OC(=O)C1CCCC1,377
C-C,CCO[C]=O + [CH]1CCCC1,376
C-O,ethyl radical ([CH2]C) + [O]C(=O)C1CCCC1,372
C-H,CCOC(=O)[C]1CCCC1 + hydrogen atom ([H]),371